## Bond dissociation enthalpies, computed (isolated molecules, 298.15 K, some bonds left out, from a machine-learned potential, ±0.5 kcal/mol)

### COCC(=O)NCC1CC1

bond,radicals formed,bond dissociation enthalpy (kcal/mol)
C-O,[CH3] + [O]CC(=O)NCC1CC1,83.4
C-O,C[O] + [CH2]C(=O)NCC1CC1,83.2
C-C,[CH2]OC + O=[C]NCC1CC1,85.2
C-N,COC[C]=O + [NH]CC1CC1,99.2
C-N,COCC([NH])=O + [CH2]C1CC1,97.0
C-C,[CH2]NC(=O)COC + [CH]1CC1,92.3
C-H,[CH2]OCC(=O)NCC1CC1 + [H],97.0
C-H,CO[CH]C(=O)NCC1CC1 + [H],89.5
N-H,COCC(=O)[N]CC1CC1 + [H],110.9
C-H,COCC(=O)N[CH]C1CC1 + [H],92.4
C-H,COCC(=O)NC[C]1CC1 + [H],106.8
C-H,COCC(=O)NCC1[CH]C1 + [H],108.9

### CC(C)c1cccc(Br)n1

bond,radicals formed,bond dissociation enthalpy (kcal/mol)
C-C,[CH3] + C[CH]c1cccc(Br)n1,76.9
C-C,C[CH]C + Brc1ccc[c]n1,99.6
C-Br,CC(C)c1ccc[c]n1 + [Br],77.6
C-H,[CH2]C(C)c1cccc(Br)n1 + [H],102.5
C-H,C[C](C)c1cccc(Br)n1 + [H],86.1
C-H,CC(C)c1[c]ccc(Br)n1 + [H],113.7
C-H,CC(C)c1c[c]cc(Br)n1 + [H],112.2
C-H,CC(C)c1cc[c]c(Br)n1 + [H],114.6

### CCC1CCCC1Cl

bond,radicals formed,bond dissociation enthalpy (kcal/mol)
C-C,[CH3] + [CH2]C1CCCC1Cl,90.0
C-C,[CH2]C + ClC1[CH]CCC1,84.8
C-Cl,CCC1[CH]CCC1 + [Cl],83.9
C-H,[CH2]CC1CCCC1Cl + [H],101.6
C-H,C[CH]C1CCCC1Cl + [H],99.3
C-H,CC[C]1CCCC1Cl + [H],93.0
C-H,CCC1[CH]CCC1Cl + [H],97.3
C-H,CCC1C[CH]CC1Cl + [H],96.9
C-H,CCC1CC[CH]C1Cl + [H],95.8
C-H,CCC1CCC[C]1Cl + [H],95.6

### NC(CS)CS

bond,radicals formed,bond dissociation enthalpy (kcal/mol)
C-N,[NH2] + SC[CH]CS,85.4
C-C,N[CH]CS + [CH2]S,76.0
C-S,[CH2]C(N)CS + [SH],75.5
N-H,[NH]C(CS)CS + [H],100.8
C-H,N[C](CS)CS + [H],88.7
C-H,NC([CH]S)CS + [H],92.3
S-H,NC(C[S])CS + [H],86.9

### CC(O)C(=O)OCC(F)(F)F

bond,radicals formed,bond dissociation enthalpy (kcal/mol)
C-C,[CH3] + O=C([CH]O)OCC(F)(F)F,76.0
C-O,C[CH]C(=O)OCC(F)(F)F + [OH],88.7
C-C,C[CH]O + O=[C]OCC(F)(F)F,91.2
C-O,CC(O)[C]=O + [O]CC(F)(F)F,100.4
C-O,CC(O)C([O])=O + [CH2]C(F)(F)F,89.5
C-C,[CH2]OC(=O)C(C)O + F[C](F)F,96.2
C-F,CC(O)C(=O)OC[C](F)F + [F],126.7
C-H,[CH2]C(O)C(=O)OCC(F)(F)F + [H],103.0
C-H,C[C](O)C(=O)OCC(F)(F)F + [H],81.7
O-H,CC([O])C(=O)OCC(F)(F)F + [H],109.8
C-H,CC(O)C(=O)O[CH]C(F)(F)F + [H],100.4

### NC(=O)C1NC1c1ccco1

bond,radicals formed,bond dissociation enthalpy (kcal/mol)
C-N,[NH2] + O=[C]C1NC1c1ccco1,102.0
C-C,N[C]=O + [CH]1NC1c1ccco1,95.5
C-C,NC(=O)C1[CH]N1 + [c]1ccco1,119.6
N-H,[NH]C(=O)C1NC1c1ccco1 + [H],113.7
C-H,NC(=O)[C]1NC1c1ccco1 + [H],103.3
N-H,NC(=O)C1[N]C1c1ccco1 + [H],98.6
C-H,NC(=O)C1N[C]1c1ccco1 + [H],98.0
C-H,NC(=O)C1NC1c1[c]cco1 + [H],120.4
C-H,NC(=O)C1NC1c1c[c]co1 + [H],120.1
C-H,NC(=O)C1NC1c1cc[c]o1 + [H],120.3

### CC=CC=NOc1ccccc1

bond,radicals formed,bond dissociation enthalpy (kcal/mol)
C-C,[CH3] + [CH]=CC=NOc1ccccc1,103.3
C-C,[CH]=CC + [CH]=NOc1ccccc1,113.4
N-O,CC=CC=[N] + [O]c1ccccc1,35.1
C-O,CC=CC=N[O] + [c]1ccccc1,80.0
C-H,[CH2]C=CC=NOc1ccccc1 + [H],82.2
C-H,C[C]=CC=NOc1ccccc1 + [H],108.9
C-H,CC=[C]C=NOc1ccccc1 + [H],103.6
C-H,CC=C[C]=NOc1ccccc1 + [H],105.6
C-H,CC=CC=NOc1[c]cccc1 + [H],114.1
C-H,CC=CC=NOc1c[c]ccc1 + [H],112.4
C-H,CC=CC=NOc1cc[c]cc1 + [H],113.5

### CC(=O)OCOC(=O)CN(C)C

bond,radicals formed,bond dissociation enthalpy (kcal/mol)
C-C,[CH3] + CN(C)CC(=O)OCO[C]=O,95.3
C-O,C[C]=O + CN(C)CC(=O)OC[O],96.5
C-O,CC([O])=O + [CH2]OC(=O)CN(C)C,89.6
C-O,CC(=O)OC[O] + CN(C)C[C]=O,94.3
C-C,CC(=O)OCO[C]=O + [CH2]N(C)C,84.0
C-N,[CH2]C(=O)OCOC(C)=O + C[N]C,74.3
C-N,C[N]CC(=O)OCOC(C)=O + [CH3],80.2
C-H,[CH2]C(=O)OCOC(=O)CN(C)C + [H],98.9
C-H,CC(=O)O[CH]OC(=O)CN(C)C + [H],101.2
C-H,CC(=O)OCOC(=O)[CH]N(C)C + [H],80.2
C-H,[CH2]N(C)CC(=O)OCOC(C)=O + [H],92.8